Calculated positions (Å), relaxed molecules. Atoms in the order of the SMILES, hydrogens last

{"atoms": ["C", "C", "C", "O", "C", "O", "C", "C", "N", "C", "C", "C", "C", "H", "H", "H", "H", "H", "H", "H", "H", "H", "H", "H", "H", "H"],
 "positions": [[-0.664, -0.719, 2.807], [0.256, -0.941, 1.872], [0.406, -0.171, 0.597], [-0.609, 0.86, 0.57], [-0.245, 2.07, 0.155], [0.843, 2.395, -0.237], [-1.42, 3.034, 0.196], [-2.378, 2.749, 1.26], [-3.13, 2.533, 2.11], [0.242, -1.048, -0.622], [1.308, -2.141, -0.86], [1.194, -1.85, -2.372], [0.589, -0.475, -2.015], [-1.392, 0.073, 2.713], [-0.7, -1.337, 3.692], [0.973, -1.745, 1.99], [1.38, 0.32, 0.56], [-1.026, 4.04, 0.305], [-1.929, 2.976, -0.767], [-0.759, -1.483, -0.618], [1.094, -3.146, -0.505], [2.278, -1.823, -0.473], [0.455, -2.498, -2.84], [2.107, -1.866, -2.96], [-0.228, -0.1, -2.627], [1.358, 0.292, -1.934]]}

Bonds of each atom but hydrogen, with their lengths:
C1: C2 1.330, H14 1.080, H15 1.080
C2: C1 1.330, C3 1.497, H16 1.084
C3: C2 1.497, O4 1.447, C10 1.511, H17 1.091
O4: C3 1.447, C5 1.330
C5: O4 1.330, O6 1.201, C7 1.520
O6: C5 1.201
C7: C5 1.520, C8 1.460, H18 1.086, H19 1.091
C8: C7 1.460, N9 1.155
N9: C8 1.155
C10: C3 1.511, C11 1.545, C13 1.546, H20 1.091
C11: C10 1.545, C12 1.544, H21 1.087, H22 1.092
C12: C11 1.544, C13 1.544, H23 1.089, H24 1.086
C13: C10 1.546, C12 1.544, H25 1.088, H26 1.089

Double bonds: C1=C2, C5=O6
Triple bond: C8#N9

SMILES: C=C[C@H](OC(=O)CC#N)C1CCC1


{"atoms": ["C", "C", "C", "C", "C", "N", "O", "C", "C", "C", "N", "C", "C", "H", "H", "H", "H", "H", "H", "H", "H", "H", "H"],
 "positions": [[1.527, 1.768, -1.575], [0.847, 0.845, -0.879], [1.035, -0.576, -1.145], [0.411, -1.567, -0.495], [0.692, -2.98, -0.857], [-0.004, -3.897, -0.132], [1.485, -3.303, -1.723], [-0.117, 1.243, 0.18], [0.285, 1.392, 1.504], [-0.658, 1.757, 2.458], [-1.948, 1.971, 2.186], [-2.324, 1.822, 0.913], [-1.46, 1.462, -0.114], [2.225, 1.472, -2.346], [1.395, 2.823, -1.385], [1.736, -0.849, -1.926], [-0.297, -1.358, 0.297], [-0.698, -3.625, 0.536], [0.111, -4.868, -0.356], [1.315, 1.229, 1.788], [-0.365, 1.884, 3.492], [-3.371, 2.001, 0.704], [-1.826, 1.357, -1.125]]}

Bonds of each atom but hydrogen, with their lengths:
C1: C2 1.341, H14 1.081, H15 1.080
C2: C1 1.341, C3 1.458, C8 1.486
C3: C2 1.458, C4 1.339, H16 1.084
C4: C3 1.339, C5 1.485, H17 1.083
C5: C4 1.485, N6 1.360, O7 1.218
N6: C5 1.360, H18 1.001, H19 1.003
O7: C5 1.218
C8: C2 1.486, C9 1.392, C13 1.392
C9: C8 1.392, C10 1.390, H20 1.081
C10: C9 1.390, N11 1.336, H21 1.082
N11: C10 1.336, C12 1.336
C12: N11 1.336, C13 1.390, H22 1.083
C13: C8 1.392, C12 1.390, H23 1.080

Double bonds: C1=C2, C3=C4, C5=O7
Aromatic bonds: C8:C9, C8:C13, C9:C10, C10:N11, N11:C12, C12:C13

SMILES: C=C(/C=C/C(N)=O)c1ccncc1


{"atoms": ["C", "C", "O", "N", "C", "C", "C", "C", "C", "C", "C", "C", "C", "C", "C", "C", "H", "H", "H", "H", "H", "H", "H", "H", "H", "H", "H", "H", "H"],
 "positions": [[-5.433, -1.662, 0.091], [-4.203, -0.864, 0.456], [-4.255, 0.093, 1.201], [-3.054, -1.303, -0.148], [-1.761, -0.757, -0.078], [-1.426, 0.335, 0.723], [-0.117, 0.8, 0.724], [0.882, 0.209, -0.05], [2.268, 0.721, -0.034], [2.525, 2.092, 0.046], [3.828, 2.572, 0.06], [4.901, 1.69, -0.008], [4.659, 0.323, -0.088], [3.355, -0.157, -0.1], [0.527, -0.884, -0.844], [-0.773, -1.36, -0.86], [-6.084, -1.705, 0.958], [-5.204, -2.671, -0.245], [-5.962, -1.139, -0.705], [-3.148, -2.105, -0.747], [-2.18, 0.801, 1.334], [0.134, 1.634, 1.366], [1.696, 2.787, 0.076], [4.006, 3.637, 0.114], [5.916, 2.064, -0.001], [5.485, -0.372, -0.133], [3.176, -1.222, -0.138], [1.27, -1.353, -1.476], [-1.028, -2.202, -1.491]]}

Bonds of each atom but hydrogen, with their lengths:
C1: C2 1.511, H17 1.085, H18 1.088, H19 1.089
C2: C1 1.511, O3 1.214, N4 1.370
O3: C2 1.214
N4: C2 1.370, C5 1.405, H20 1.005
C5: N4 1.405, C6 1.395, C16 1.397
C6: C5 1.395, C7 1.389, H21 1.077
C7: C6 1.389, C8 1.395, H22 1.082
C8: C7 1.395, C9 1.478, C15 1.397
C9: C8 1.478, C10 1.397, C14 1.399
C10: C9 1.397, C11 1.389, H23 1.082
C11: C10 1.389, C12 1.391, H24 1.081
C12: C11 1.391, C13 1.391, H25 1.082
C13: C12 1.391, C14 1.390, H26 1.080
C14: C9 1.399, C13 1.390, H27 1.081
C15: C8 1.397, C16 1.384, H28 1.082
C16: C5 1.397, C15 1.384, H29 1.083

Double bond: C2=O3
Aromatic bonds: C5:C6, C5:C16, C6:C7, C7:C8, C8:C15, C9:C10, C9:C14, C10:C11, C11:C12, C12:C13, C13:C14, C15:C16

SMILES: CC(=O)Nc1ccc(-c2ccccc2)cc1


{"atoms": ["N", "C", "C", "C", "C", "C", "C", "C", "C", "Br", "C", "O", "C", "C", "H", "H", "H", "H", "H", "H", "H", "H", "H", "H"],
 "positions": [[0.988, 0.093, 5.345], [0.98, 0.151, 4.188], [0.965, 0.221, 2.756], [0.589, 1.407, 2.12], [0.574, 1.467, 0.735], [0.932, 0.359, -0.037], [0.863, 0.424, -1.538], [-0.577, 0.394, -2.055], [-1.363, -0.813, -1.602], [-0.622, -2.483, -2.308], [-2.808, -0.801, -2.049], [-3.301, 0.119, -2.647], [1.308, -0.817, 0.612], [1.326, -0.893, 1.999], [0.315, 2.267, 2.712], [0.286, 2.388, 0.246], [1.422, -0.408, -1.967], [1.334, 1.345, -1.887], [-1.118, 1.272, -1.694], [-0.589, 0.445, -3.143], [-1.327, -0.947, -0.521], [-3.388, -1.701, -1.785], [1.586, -1.683, 0.025], [1.619, -1.806, 2.496]]}

Bonds of each atom but hydrogen, with their lengths:
N1: C2 1.158
C2: N1 1.158, C3 1.434
C3: C2 1.434, C4 1.397, C14 1.394
C4: C3 1.397, C5 1.386, H15 1.079
C5: C4 1.386, C6 1.397, H16 1.082
C6: C5 1.397, C7 1.504, C13 1.395
C7: C6 1.504, C8 1.530, H17 1.090, H18 1.092
C8: C7 1.530, C9 1.510, H19 1.093, H20 1.089
C9: C8 1.510, Br10 1.959, C11 1.513, H21 1.090
Br10: C9 1.959
C11: C9 1.513, O12 1.203, H22 1.103
O12: C11 1.203
C13: C6 1.395, C14 1.389, H23 1.083
C14: C3 1.394, C13 1.389, H24 1.080

Double bond: C11=O12
Triple bond: N1#C2
Aromatic bonds: C3:C4, C3:C14, C4:C5, C5:C6, C6:C13, C13:C14

SMILES: N#Cc1ccc(CC[C@H](Br)C=O)cc1